Calculated geometry and vibrations of C=C/C=C(\C(=O)C=O)[C@@H]1CO1, C8H8O3 (gas phase, Å, at the energy minimum)

Frequencies (harmonic, cm-1): 33, 74, 85, 107, 162, 172, 181, 233, 284, 342, 378, 460, 479, 563, 605, 668, 705, 756, 858, 900, 946, 962, 981, 1003, 1008, 1037, 1095, 1132, 1162, 1177, 1200, 1246, 1297, 1321, 1351, 1370, 1443, 1459, 1527, 1620, 1662, 1717, 1772, 2975, 3114, 3147, 3148, 3155, 3216, 3223, 3249
Zero-point energy: 375.4 kJ/mol
Entropy at 298.15 K (vibrations below 60 cm^-1 counted as 60): 437.6 J/(mol K)
Rotational constants (GHz): 1.348, 0.940, 0.588

19
C8H8O3
O -2.0896 -0.5753 1.2737
O 1.5244 -2.5729 1.0370
C -0.4353 0.9176 -0.3925
C 1.6135 -0.2337 0.4029
C -1.6656 -1.8279 0.7233
H -0.2930 -1.0949 2.2481
C 0.1916 1.8199 -1.3361
H -1.7607 -1.9051 -0.3527
C 0.1510 -0.0222 0.3840
H -1.9393 -2.7002 1.3012
H 3.2780 -1.5554 0.9570
C -0.5442 2.7056 -2.0238
H 1.2611 1.7764 -1.4687
C 2.1805 -1.5788 0.8581
C -0.6970 -0.8779 1.2665
H -1.5151 0.9881 -0.3109
H -1.6153 2.7710 -1.8838
O 2.4453 0.5817 0.0473
H -0.0900 3.3840 -2.7304